Calculated reaction energies (isolated molecules, 298.15 K, ±0.9 kcal/mol)

reaction	reaction enthalpy (kcal/mol)	ΔG (kcal/mol)
O=CCNS(=O)(=O)c1ccccc1 + ClCl → O=CC(Cl)NS(=O)(=O)c1ccccc1 + Cl	-28.9	-28.3
O=CCNS(=O)(=O)c1ccccc1 + O[N+](=O)[O-] → O=CCNS(=O)(=O)c1cccc([N+](=O)[O-])c1 + O	-28.7	-27.0
O=CCNS(=O)(=O)c1ccccc1 + ClCl → O=CCNS(=O)(=O)c1cccc(Cl)c1 + Cl	-27.9	-27.4
O=CCNS(=O)(=O)c1ccccc1 + CO → COC(O)CNS(=O)(=O)c1ccccc1	-14.7	-1.7
O=Cc1cccc(S(=O)(=O)NCBr)c1 + CO → COC(O)c1cccc(S(=O)(=O)NCBr)c1	-6.0	6.6
O=Cc1cccc(S(=O)(=O)NCBr)c1 + Cl → O=Cc1cccc(S(=O)(=O)NCCl)c1 + Br	1.9	1.8
O=Cc1cccc(S(=O)(=O)NCBr)c1 + O → O=S(=O)(NCBr)c1cccc(C(O)O)c1	-4.7	6.9
O=Cc1cccc(S(=O)(=O)NCBr)c1 + [H][H] → O=S(=O)(NCBr)c1cccc(CO)c1	-15.0	-6.6
O=Cc1cccc(S(=O)(=O)NCC(=O)O)c1 + [H][H] → O=C(O)CNS(=O)(=O)c1cccc(CO)c1	-17.9	-7.2
O=Cc1cccc(S(=O)(=O)NCC(=O)O)c1 + NO → O=C(O)CNS(=O)(=O)c1cccc(C=NO)c1 + O	-14.1	-12.4
O=Cc1cccc(S(=O)(=O)NCC(=O)O)c1 + ClCl → O=Cc1cccc(S(=O)(=O)NC(Cl)C(=O)O)c1 + Cl	-25.9	-24.8
O=Cc1cccc(S(=O)(=O)NCC(=O)O)c1 + O[N+](=O)[O-] → O=Cc1cc([N+](=O)[O-])cc(S(=O)(=O)NCC(=O)O)c1 + O	-28.5	-26.5
O=Cc1cccc(S(=O)(=O)NCC(F)(F)F)c1 + C#N → N#CC(O)c1cccc(S(=O)(=O)NCC(F)(F)F)c1	-8.5	2.7
O=Cc1cccc(S(=O)(=O)NCC(F)(F)F)c1 + CO → COC(O)c1cccc(S(=O)(=O)NCC(F)(F)F)c1	-9.4	3.6
O=Cc1cccc(S(=O)(=O)NCC(F)(F)F)c1 + ClCl → O=Cc1cccc(S(=O)(=O)NC(Cl)C(F)(F)F)c1 + Cl	-26.3	-25.2
O=Cc1cccc(S(=O)(=O)NCC(F)(F)F)c1 + NO → O=S(=O)(NCC(F)(F)F)c1cccc(C=NO)c1 + O	-13.1	-11.6
O=Cc1cccc(S(=O)(=O)NCC2CC2)c1 + OO → O=C(O)c1cccc(S(=O)(=O)NCC2CC2)c1 + O	-87.2	-85.7
O=Cc1cccc(S(=O)(=O)NCC2CC2)c1 + C → CC1CC1 + CNS(=O)(=O)c1cccc(C=O)c1	5.8	3.2
O=Cc1cccc(S(=O)(=O)NCC2CC2)c1 + [H][H] → O=S(=O)(NCC1CC1)c1cccc(CO)c1	-14.3	-6.0
O=Cc1cccc(S(=O)(=O)NCC2CC2)c1 + [H][H] → CCCCNS(=O)(=O)c1cccc(C=O)c1	-35.6	-27.5
O=S(=O)(NCBr)c1cccc(-c2ccccc2)c1 + ClCl → O=S(=O)(NCBr)c1cccc(-c2ccc(Cl)cc2)c1 + Cl	-25.5	-25.2
O=S(=O)(NCBr)c1cccc(-c2ccccc2)c1 + N → NCNS(=O)(=O)c1cccc(-c2ccccc2)c1 + Br	3.2	3.2
O=S(=O)(NCBr)c1cccc(-c2ccccc2)c1 + Cl → O=S(=O)(NCCl)c1cccc(-c2ccccc2)c1 + Br	1.8	1.6
O=S(=O)(NCBr)c1cccc(-c2ccccc2)c1 + O[N+](=O)[O-] → O=[N+]([O-])c1ccc(-c2ccccc2)cc1S(=O)(=O)NCBr + O	-25.7	-23.6
O=S(=O)(NCBr)c1cccc(Br)c1 + ClCl → O=S(=O)(NC(Cl)Br)c1cccc(Br)c1 + Cl	-24.1	-23.2
O=S(=O)(NCBr)c1cccc(Br)c1 + ClCl → O=S(=O)(NCBr)c1cccc(Br)c1Cl + Cl	-25.1	-24.1
O=S(=O)(NCBr)c1cccc(Br)c1 + Cl → O=S(=O)(NCCl)c1cccc(Br)c1 + Br	2.1	1.8
O=S(=O)(NCBr)c1cccc(Br)c1 + ClCl → O=S(=O)(NCBr)c1cc(Cl)cc(Br)c1 + Cl	-27.8	-27.1
O=S(=O)(NCBr)c1cccc(O)c1 + ClCl → O=S(=O)(NC(Cl)Br)c1cccc(O)c1 + Cl	-24.2	-23.3
O=S(=O)(NCBr)c1cccc(O)c1 + O[N+](=O)[O-] → O=[N+]([O-])c1ccc(O)cc1S(=O)(=O)NCBr + O	-25.7	-23.5
O=S(=O)(NCBr)c1cccc(O)c1 + O[N+](=O)[O-] → O=[N+]([O-])c1ccc(S(=O)(=O)NCBr)cc1O + O	-31.0	-28.9
O=S(=O)(NCBr)c1cccc(O)c1 + ClCl → O=S(=O)(NCBr)c1ccc(Cl)c(O)c1 + Cl	-29.7	-28.8